Bond dissociation enthalpies (calculated, gas phase, 298.15 K, ±2 kJ/mol):

**CSCC(=O)CC(=O)O**

| bond | radicals formed | bond dissociation enthalpy (kJ/mol) |
| --- | --- | --- |
| C-S | methyl radical ([CH3]) + O=C(O)CC(=O)C[S] | 313.8 |
| C-S | C[S] + [CH2]C(=O)CC(=O)O | 285.4 |
| C-C | [CH2]SC + O=[C]CC(=O)O | 327.8 |
| C-C | CSC[C]=O + [CH2]C(=O)O | 332.4 |
| C-C | [CH2]C(=O)CSC + O=[C]O | 357.2 |
| C-O | CSCC(=O)C[C]=O + hydroxyl radical ([OH]) | 457.0 |
| C-H | [CH2]SCC(=O)CC(=O)O + hydrogen atom ([H]) | 395.6 |
| C-H | CS[CH]C(=O)CC(=O)O + hydrogen atom ([H]) | 356.1 |
| C-H | CSCC(=O)[CH]C(=O)O + hydrogen atom ([H]) | 382.3 |
| O-H | CSCC(=O)CC([O])=O + hydrogen atom ([H]) | 463.4 |

**CSCC(=O)CC(N)=O**

| bond | radicals formed | bond dissociation enthalpy (kJ/mol) |
| --- | --- | --- |
| C-S | methyl radical ([CH3]) + NC(=O)CC(=O)C[S] | 316.7 |
| C-S | C[S] + [CH2]C(=O)CC(N)=O | 281.4 |
| C-C | [CH2]SC + NC(=O)C[C]=O | 325.9 |
| C-C | CSC[C]=O + [CH2]C(N)=O | 343.0 |
| C-C | [CH2]C(=O)CSC + N[C]=O | 342.8 |
| C-N | CSCC(=O)C[C]=O + amino radical ([NH2]) | 420.7 |
| C-H | [CH2]SCC(=O)CC(N)=O + hydrogen atom ([H]) | 396.8 |
| C-H | CS[CH]C(=O)CC(N)=O + hydrogen atom ([H]) | 348.6 |
| C-H | CSCC(=O)[CH]C(N)=O + hydrogen atom ([H]) | 379.5 |
| N-H | CSCC(=O)CC([NH])=O + hydrogen atom ([H]) | 477.7 |